**Bond dissociation enthalpy by substituent (calculated, gas phase, 298.15 K, machine-learned potential, ±2 kJ/mol)**

substituent	molecule	product	bond dissociation enthalpy (kJ/mol)
methylthio	CSC(N)C(=O)NCBr	CS[C](N)C(=O)NCBr + [H]	330
cyclobutyl	NC(C(=O)NCBr)C1CCC1	N[C](C(=O)NCBr)C1CCC1 + [H]	360
trifluoromethyl	NC(C(=O)NCBr)C(F)(F)F	N[C](C(=O)NCBr)C(F)(F)F + [H]	344
methylsulfonyl	CS(=O)(=O)C(N)C(=O)NCBr	CS(=O)(=O)[C](N)C(=O)NCBr + [H]	340
aminomethyl	NCC(N)C(=O)NCBr	NC[C](N)C(=O)NCBr + [H]	355
bromo	NC(Br)C(=O)NCBr	N[C](Br)C(=O)NCBr + [H]	353
ethynyl	C#CC(N)C(=O)NCBr	C#C[C](N)C(=O)NCBr + [H]	318
nitro	NC(C(=O)NCBr)[N+](=O)[O-]	N[C](C(=O)NCBr)[N+](=O)[O-] + [H]	317